## Bond lengths and angles (computed, isolated molecules, atoms numbered as in the SMILES, hydrogens last)

### NS(=O)(=O)[C@H]1SC[C@@H](C(=O)Cc2nccnn2)[C@H]1C(=O)O

{"bond": "N1-S2", "length_angstrom": 1.620}
{"bond": "S2=O3", "length_angstrom": 1.426}
{"bond": "S2=O4", "length_angstrom": 1.429}
{"bond": "S2-C5", "length_angstrom": 1.809}
{"bond": "C5-S6", "length_angstrom": 1.818}
{"bond": "S6-C7", "length_angstrom": 1.814}
{"bond": "C7-C8", "length_angstrom": 1.524}
{"bond": "C8-C9", "length_angstrom": 1.526}
{"bond": "C9=O10", "length_angstrom": 1.208}
{"bond": "C9-C11", "length_angstrom": 1.523}
{"bond": "C11-C12", "length_angstrom": 1.500}
{"bond": "C12:N13", "length_angstrom": 1.342}
{"bond": "N13:C14", "length_angstrom": 1.321}
{"bond": "C14:C15", "length_angstrom": 1.395}
{"bond": "C15:N16", "length_angstrom": 1.325}
{"bond": "N16:N17", "length_angstrom": 1.333}
{"bond": "C8-C18", "length_angstrom": 1.552}
{"bond": "C18-C19", "length_angstrom": 1.512}
{"bond": "C19=O20", "length_angstrom": 1.205}
{"bond": "C19-O21", "length_angstrom": 1.338}
{"bond": "C18-C5", "length_angstrom": 1.536}
{"bond": "N17:C12", "length_angstrom": 1.333}

{"angle": "N1-S2-O3", "value_degrees": 106.6}
{"angle": "N1-S2-O4", "value_degrees": 107.9}
{"angle": "N1-S2-C5", "value_degrees": 110.0}
{"angle": "O3-S2-O4", "value_degrees": 121.9}
{"angle": "O3-S2-C5", "value_degrees": 105.2}
{"angle": "O4-S2-C5", "value_degrees": 104.9}
{"angle": "S2-C5-S6", "value_degrees": 113.7}
{"angle": "S2-C5-C18", "value_degrees": 115.7}
{"angle": "S6-C5-C18", "value_degrees": 109.2}
{"angle": "C5-S6-C7", "value_degrees": 93.1}
{"angle": "S6-C7-C8", "value_degrees": 105.0}
{"angle": "C7-C8-C9", "value_degrees": 111.7}
{"angle": "C7-C8-C18", "value_degrees": 105.6}
{"angle": "C9-C8-C18", "value_degrees": 113.5}

### NS(=O)(=O)[C@H]1SC[C@@H](C(=O)Cc2nccnn2)[C@@H]1C(=O)O

{"bond": "N1-S2", "length_angstrom": 1.631}
{"bond": "S2=O3", "length_angstrom": 1.423}
{"bond": "S2=O4", "length_angstrom": 1.441}
{"bond": "S2-C5", "length_angstrom": 1.789}
{"bond": "C5-S6", "length_angstrom": 1.806}
{"bond": "S6-C7", "length_angstrom": 1.808}
{"bond": "C7-C8", "length_angstrom": 1.520}
{"bond": "C8-C9", "length_angstrom": 1.526}
{"bond": "C9=O10", "length_angstrom": 1.210}
{"bond": "C9-C11", "length_angstrom": 1.520}
{"bond": "C11-C12", "length_angstrom": 1.500}
{"bond": "C12:N13", "length_angstrom": 1.342}
{"bond": "N13:C14", "length_angstrom": 1.320}
{"bond": "C14:C15", "length_angstrom": 1.396}
{"bond": "C15:N16", "length_angstrom": 1.324}
{"bond": "N16:N17", "length_angstrom": 1.332}
{"bond": "C8-C18", "length_angstrom": 1.537}
{"bond": "C18-C19", "length_angstrom": 1.523}
{"bond": "C19=O20", "length_angstrom": 1.204}
{"bond": "C19-O21", "length_angstrom": 1.331}
{"bond": "C18-C5", "length_angstrom": 1.548}
{"bond": "N17:C12", "length_angstrom": 1.331}

{"angle": "N1-S2-O3", "value_degrees": 110.6}
{"angle": "N1-S2-O4", "value_degrees": 106.1}
{"angle": "N1-S2-C5", "value_degrees": 103.4}
{"angle": "O3-S2-O4", "value_degrees": 120.8}
{"angle": "O3-S2-C5", "value_degrees": 108.1}
{"angle": "O4-S2-C5", "value_degrees": 106.6}
{"angle": "S2-C5-S6", "value_degrees": 111.5}
{"angle": "S2-C5-C18", "value_degrees": 110.7}
{"angle": "S6-C5-C18", "value_degrees": 109.2}
{"angle": "C5-S6-C7", "value_degrees": 92.4}
{"angle": "S6-C7-C8", "value_degrees": 105.3}
{"angle": "C7-C8-C9", "value_degrees": 111.0}
{"angle": "C7-C8-C18", "value_degrees": 106.2}
{"angle": "C9-C8-C18", "value_degrees": 112.6}